Reaction thermochemistry, computed (gas phase, 298.15 K, ±0.04 eV):

reaction: type, ΔH (eV), ΔG (eV), log10 K
O=C(C=Cc1ccc(Cl)cc1)OCC(F)F + C=CC=C (1,3-butadiene) ⇌ O=C(OCC(F)F)C1CC=CCC1c1ccc(Cl)cc1: Diels-Alder reaction with 1,3-butadiene, -1.618, -0.953, 16.1
O=C(C=Cc1ccc(Cl)cc1)OCC(F)F + BrBr (bromine) ⇌ O=C(OCC(F)F)C(Br)C(Br)c1ccc(Cl)cc1: addition of bromine to the C=C bond, -0.869, -0.342, 5.8
CN(CCO)C(=O)CF + O (water) ⇌ CNCCO + O=C(O)CF: hydrolysis of the C(=O)-N bond, 0.305, 0.232, -3.9
CN(CCO)C(=O)CF + C (methane) ⇌ CCN(C)C(=O)CF + CO (methanol): exchange of groups with methane, 0.320, 0.210, -3.6
O=C(Cc1ccco1)C(=O)CC(F)(F)F + O[N+](=O)[O-] (nitric acid) ⇌ O=C(Cc1ccc([N+](=O)[O-])o1)C(=O)CC(F)(F)F + O (water): nitration of the aromatic ring with nitric acid, -1.076, -0.996, 16.8
O=C(Cc1ccco1)C(=O)CC(F)(F)F + ClCl (chlorine) ⇌ O=C(Cc1ccc(Cl)o1)C(=O)CC(F)(F)F + Cl (hydrogen chloride): chlorination of the aromatic ring, -1.142, -1.105, 18.7